Calculated enthalpies of homolysis (isolated molecules, 298.15 K, machine-learned potential, ±0.5 kcal/mol):

**CC(=O)C1CCN(N)CC1**

bond: radicals formed; enthalpy of homolysis (kcal/mol)
C-C: [CH3] (methyl radical) + NN1CCC([C]=O)CC1; 84.1
C-C: C[C]=O (acetyl radical) + NN1CC[CH]CC1; 82.4
N-N: CC(=O)C1CC[N]CC1 + [NH2] (amino radical); 64.7
C-H: [CH2]C(=O)C1CCN(N)CC1 + [H] (hydrogen atom); 96.1
C-H: CC(=O)[C]1CCN(N)CC1 + [H] (hydrogen atom); 89.0
C-H: CC(=O)C1[CH]CN(N)CC1 + [H] (hydrogen atom); 100.6
C-H: CC(=O)C1C[CH]N(N)CC1 + [H] (hydrogen atom); 92.8
N-H: CC(=O)C1CCN([NH])CC1 + [H] (hydrogen atom); 81.6

**CC(=O)C1CCN([N+](=O)[O-])CC1**

C-C: [CH3] (methyl radical) + O=[C]C1CCN([N+](=O)[O-])CC1; 83.9
C-C: C[C]=O (acetyl radical) + O=[N+]([O-])N1CC[CH]CC1; 81.1
C-H: [CH2]C(=O)C1CCN([N+](=O)[O-])CC1 + [H] (hydrogen atom); 95.9
C-H: CC(=O)[C]1CCN([N+](=O)[O-])CC1 + [H] (hydrogen atom); 89.8
C-H: CC(=O)C1[CH]CN([N+](=O)[O-])CC1 + [H] (hydrogen atom); 100.7
C-H: CC(=O)C1C[CH]N([N+](=O)[O-])CC1 + [H] (hydrogen atom); 94.2
N-N: CC(=O)C1CC[N]CC1 + O=[N+][O-]; 48.3

**CC(=O)C1CCNCC1**

C-C: [CH3] (methyl radical) + O=[C]C1CCNCC1; 83.2
C-C: C[C]=O (acetyl radical) + [CH]1CCNCC1; 81.6
C-H: [CH2]C(=O)C1CCNCC1 + [H] (hydrogen atom); 95.4
C-H: CC(=O)[C]1CCNCC1 + [H] (hydrogen atom); 88.0
C-H: CC(=O)C1[CH]CNCC1 + [H] (hydrogen atom); 99.9
C-H: CC(=O)C1C[CH]NCC1 + [H] (hydrogen atom); 91.4
N-H: CC(=O)C1CC[N]CC1 + [H] (hydrogen atom); 95.0

**CC(=O)N1CCC(C#N)CC1**

C-C: [CH3] (methyl radical) + N#CC1CCN([C]=O)CC1; 86.3
C-N: C[C]=O (acetyl radical) + N#CC1CC[N]CC1; 91.3
C-C: CC(=O)N1CC[CH]CC1 + [C]#N; 119.6
C-H: [CH2]C(=O)N1CCC(C#N)CC1 + [H] (hydrogen atom); 99.0
C-H: CC(=O)N1[CH]CC(C#N)CC1 + [H] (hydrogen atom); 92.7
C-H: CC(=O)N1C[CH]C(C#N)CC1 + [H] (hydrogen atom); 101.9
C-H: CC(=O)N1CC[C](C#N)CC1 + [H] (hydrogen atom); 90.7

**CC(=O)N1CCC(C(C)C)CC1**

C-C: [CH3] (methyl radical) + CC(C)C1CCN([C]=O)CC1; 85.8
C-N: C[C]=O (acetyl radical) + CC(C)C1CC[N]CC1; 91.4
C-C: CC(=O)N1CC[CH]CC1 + C[CH]C (isopropyl radical); 85.9
C-C: C[CH]C1CCN(C(C)=O)CC1 + [CH3] (methyl radical); 87.2
C-H: [CH2]C(=O)N1CCC(C(C)C)CC1 + [H] (hydrogen atom); 99.3
C-H: CC(=O)N1[CH]CC(C(C)C)CC1 + [H] (hydrogen atom); 92.0
C-H: CC(=O)N1C[CH]C(C(C)C)CC1 + [H] (hydrogen atom); 100.2
C-H: CC(=O)N1CC[C](C(C)C)CC1 + [H] (hydrogen atom); 97.2
C-H: C[C](C)C1CCN(C(C)=O)CC1 + [H] (hydrogen atom); 96.6
C-H: [CH2]C(C)C1CCN(C(C)=O)CC1 + [H] (hydrogen atom); 101.6

**CC(=O)N1CCC(C=O)CC1**

C-C: [CH3] (methyl radical) + O=[C]N1CCC(C=O)CC1; 86.3
C-N: C[C]=O (acetyl radical) + O=CC1CC[N]CC1; 91.7
C-C: CC(=O)N1CC[CH]CC1 + [CH]=O (formyl radical); 82.4
C-H: [CH2]C(=O)N1CCC(C=O)CC1 + [H] (hydrogen atom); 99.2
C-H: CC(=O)N1[CH]CC(C=O)CC1 + [H] (hydrogen atom); 92.5
C-H: CC(=O)N1C[CH]C(C=O)CC1 + [H] (hydrogen atom); 100.4
C-H: CC(=O)N1CC[C](C=O)CC1 + [H] (hydrogen atom); 86.8
C-H: CC(=O)N1CCC([C]=O)CC1 + [H] (hydrogen atom); 89.6

**CC(=O)N1CCC(CO)CC1**

C-C: [CH3] (methyl radical) + O=[C]N1CCC(CO)CC1; 85.6
C-N: C[C]=O (acetyl radical) + OCC1CC[N]CC1; 91.4
C-C: CC(=O)N1CC[CH]CC1 + [CH2]O; 85.9
C-O: [CH2]C1CCN(C(C)=O)CC1 + [OH] (hydroxyl radical); 94.2
C-H: [CH2]C(=O)N1CCC(CO)CC1 + [H] (hydrogen atom); 99.1
C-H: CC(=O)N1[CH]CC(CO)CC1 + [H] (hydrogen atom); 92.6
C-H: CC(=O)N1C[CH]C(CO)CC1 + [H] (hydrogen atom); 100.5
C-H: CC(=O)N1CC[C](CO)CC1 + [H] (hydrogen atom); 97.6
C-H: CC(=O)N1CCC([CH]O)CC1 + [H] (hydrogen atom); 95.9
O-H: CC(=O)N1CCC(C[O])CC1 + [H] (hydrogen atom); 104.5

**CC(=O)N1CCC(Cl)CC1**

C-C: [CH3] (methyl radical) + O=[C]N1CCC(Cl)CC1; 86.0
C-N: C[C]=O (acetyl radical) + ClC1CC[N]CC1; 91.3
C-Cl: CC(=O)N1CC[CH]CC1 + [Cl] (chlorine atom); 85.5
C-H: [CH2]C(=O)N1CCC(Cl)CC1 + [H] (hydrogen atom); 99.0
C-H: CC(=O)N1[CH]CC(Cl)CC1 + [H] (hydrogen atom); 93.9
C-H: CC(=O)N1C[CH]C(Cl)CC1 + [H] (hydrogen atom); 99.5
C-H: CC(=O)N1CC[C](Cl)CC1 + [H] (hydrogen atom); 96.6